Relaxed molecules: calculated positions (Å); atoms in the order of the SMILES, hydrogens last

**CC(=O)OCO[SiH2]C1CCC1**

Positions:
C1 2.50 -2.41 0.29
C2 1.04 -2.16 0.52
O3 0.58 -1.51 1.42
O4 0.29 -2.75 -0.43
C5 -1.12 -2.53 -0.31
O6 -1.46 -1.27 -0.75
Si7 -1.83 0.04 0.20
C8 -0.44 1.26 0.32
C9 -0.78 2.77 0.48
C10 0.37 3.09 -0.50
C11 0.30 1.63 -1.00
H12 2.68 -3.48 0.16
H13 3.07 -2.03 1.13
H14 2.81 -1.91 -0.62
H15 -1.56 -3.27 -0.97
H16 -1.41 -2.69 0.73
H17 -2.30 -0.45 1.51
H18 -2.94 0.70 -0.51
H19 0.29 0.96 1.07
H20 -0.73 3.19 1.48
H21 -1.75 3.01 0.04
H22 1.30 3.27 0.04
H23 0.22 3.89 -1.22
H24 -0.36 1.55 -1.87
H25 1.23 1.12 -1.22

Double bond: C2=O3

Angles: C1–C2–O3 125°, C1–C2–O4 111°, O3–C2–O4 124°, C2–O4–C5 115°, O4–C5–O6 111°, C5–O6–Si7 126°, O6–Si7–C8 113°, Si7–C8–C9 119°, Si7–C8–C11 117°, C9–C8–C11 88°, C8–C9–C10 88°, C9–C10–C11 89°, C8–C11–C10 88°

**COCC1CCC1**

Positions:
C1 -2.21 -1.51 -1.05
O2 -1.02 -1.01 -0.50
C3 -1.03 0.40 -0.46
C4 0.26 0.89 0.14
C5 0.71 0.35 1.52
C6 2.16 0.38 1.00
C7 1.60 0.39 -0.44
H8 -2.14 -2.60 -1.05
H9 -3.08 -1.21 -0.47
H10 -2.35 -1.17 -2.08
H11 -1.88 0.75 0.13
H12 -1.14 0.80 -1.48
H13 0.24 1.98 0.16
H14 0.36 -0.68 1.64
H15 0.46 0.93 2.40
H16 2.82 -0.43 1.29
H17 2.64 1.33 1.24
H18 1.49 -0.62 -0.82
H19 2.10 1.01 -1.18

Angles: C1–O2–C3 111°, O2–C3–C4 109°, C3–C4–C5 119°, C3–C4–C7 119°, C5–C4–C7 88°, C4–C5–C6 88°, C5–C6–C7 88°, C4–C7–C6 88°